# Acidities of O=CCC(O)=C[N+](=O)[O-], calculated (gas phase, 298.15 K, from a machine-learned potential, ±0.5 kcal/mol)

| ion formed | atom | deprotonation enthalpy (kcal/mol) |
| --- | --- | --- |
| O=C[CH-]C(O)=C[N+](=O)[O-] | C | 318.6 |
| O=CCC([O-])=C[N+](=O)[O-] | O | 323.5 |